Computed conformers (gas phase, atoms numbered as in the SMILES, hydrogens last, ±0.4 kJ/mol)

Cc1ccc(/C=C/CCC(=O)O)cc1:

| conformer | shape | energy above the lowest (kJ/mol) |
| --- | --- | --- |
| 1 | C4-C5-C6-C7 -172°; C6-C7-C8-C9 -115°; C7-C8-C9-C10 -67°; C8-C9-C10-O11 -11°; C9-C10-O12-H26 178° | 0.0 |
| 2 | C4-C5-C6-C7 15°; C6-C7-C8-C9 -108°; C7-C8-C9-C10 70°; C8-C9-C10-O11 30°; C9-C10-O12-H26 -178° | 1.2 |
| 3 | C4-C5-C6-C7 10°; C6-C7-C8-C9 -118°; C7-C8-C9-C10 -177°; C8-C9-C10-O11 3°; C9-C10-O12-H26 180° | 1.8 |
| 4 | C4-C5-C6-C7 -171°; C6-C7-C8-C9 0°; C7-C8-C9-C10 -180°; C8-C9-C10-O11 3°; C9-C10-O12-H26 -180° | 2.9 |
| 5 | C4-C5-C6-C7 -21°; C6-C7-C8-C9 -117°; C7-C8-C9-C10 56°; C8-C9-C10-O11 -119°; C9-C10-O12-H26 -178° | 3.4 |

Cc1ccc(/C=C/CCF)cc1:

| conformer | shape | energy above the lowest (kJ/mol) |
| --- | --- | --- |
| 1 | C4-C5-C6-C7 -11°; C6-C7-C8-C9 -120°; C7-C8-C9-F10 -63° | 0.0 |
| 2 | C4-C5-C6-C7 -16°; C6-C7-C8-C9 -7°; C7-C8-C9-F10 68° | 4.1 |

Cc1ccc(/C=C/CS(C)(=O)=O)cc1:

| conformer | shape | energy above the lowest (kJ/mol) |
| --- | --- | --- |
| 1 | C4-C5-C6-C7 166°; C6-C7-C8-S9 -116°; C7-C8-S9-C10 65° | 0.0 |
| 2 | C4-C5-C6-C7 -164°; C6-C7-C8-S9 -79°; C7-C8-S9-C10 -53° | 6.0 |
| 3 | C4-C5-C6-C7 -166°; C6-C7-C8-S9 90°; C7-C8-S9-C10 55° | 6.5 |
| 4 | C4-C5-C6-C7 -11°; C6-C7-C8-S9 -110°; C7-C8-S9-C10 -175° | 7.2 |
| 5 | C4-C5-C6-C7 -10°; C6-C7-C8-S9 104°; C7-C8-S9-C10 174° | 7.6 |

Cc1ccc(/C=C/C[S@](C)=O)cc1:

| conformer | shape | energy above the lowest (kJ/mol) |
| --- | --- | --- |
| 1 | C4-C5-C6-C7 -10°; C6-C7-C8-S9 -118°; C7-C8-S9-C10 62° | 0.0 |
| 2 | C4-C5-C6-C7 10°; C6-C7-C8-S9 113°; C7-C8-S9-C10 -70° | 1.4 |
| 3 | C4-C5-C6-C7 173°; C6-C7-C8-S9 78°; C7-C8-S9-C10 53° | 3.2 |
| 4 | C4-C5-C6-C7 7°; C6-C7-C8-S9 117°; C7-C8-S9-C10 174° | 3.4 |
| 5 | C4-C5-C6-C7 -165°; C6-C7-C8-S9 116°; C7-C8-S9-C10 173° | 3.4 |

Cc1ccc(/C=C\C[S@](C)=O)cc1:

| conformer | shape | energy above the lowest (kJ/mol) |
| --- | --- | --- |
| 1 | C4-C5-C6-C7 -136°; C6-C7-C8-S9 -110°; C7-C8-S9-C10 -178° | 0.0 |
| 2 | C4-C5-C6-C7 -136°; C6-C7-C8-S9 -111°; C7-C8-S9-C10 -180° | 0.1 |
| 3 | C4-C5-C6-C7 137°; C6-C7-C8-S9 105°; C7-C8-S9-C10 52° | 0.8 |
| 4 | C4-C5-C6-C7 -50°; C6-C7-C8-S9 -114°; C7-C8-S9-C10 63° | 1.5 |
| 5 | C4-C5-C6-C7 49°; C6-C7-C8-S9 109°; C7-C8-S9-C10 -75° | 2.5 |

Cc1ccc(/C=C/C[N+](=O)[O-])cc1:

| conformer | shape | energy above the lowest (kJ/mol) |
| --- | --- | --- |
| 1 | C4-C5-C6-C7 -1°; C6-C7-C8-N9 117°; C7-C8-N9-O10 -123° | 0.0 |
| 2 | C4-C5-C6-C7 -5°; C6-C7-C8-N9 -117°; C7-C8-N9-O10 -62° | 0.1 |
| 3 | C4-C5-C6-C7 -166°; C6-C7-C8-N9 0°; C7-C8-N9-O10 -87° | 6.3 |